Electron affinities of radicals (calculated, isolated molecules, 298.15 K, machine-learned potential, ±2 kJ/mol)

radical,anion,electron affinity (kJ/mol)
NCOC(=O)[C](N)CO,NCOC(=O)[C-](N)CO,128
[NH]C(CO)C(=O)OCN,[NH-]C(CO)C(=O)OCN,166
[O-][N+]#C[C]1CO1,[O-][N+]#C[C-]1CO1,168
C#CC1CCN(C[O])C1,C#CC1CCN(C[O-])C1,215
NCOC(=O)C(N)C[O],NCOC(=O)C(N)C[O-],245
[C]#CC1CCN(CO)C1,[C-]#CC1CCN(CO)C1,295
C#CCC=CB([O])O,C#CCC=CB([O-])O,309
[C]#CCC=CB(O)O,[C-]#CCC=CB(O)O,339
[C]#CCSCO,[C-]#CCSCO,348